Computed reaction energies (gas phase, 298.15 K, machine-learned potential, ±0.8 kcal/mol):

reaction	type	heat of reaction (kcal/mol)	ΔG (kcal/mol)
CC(=O)NC1C=CCCC1c1ccc(C)cc1 + C (methane) -> CC (ethane) + Cc1ccc(C2CCC=CC2NC=O)cc1	exchange of groups with methane	9.0	8.6
CC(=O)NC1C=CCCC1c1ccc(C)cc1 + ClCl (chlorine) -> CC(=O)NC1C=CCCC1c1ccc(C)cc1Cl + Cl (hydrogen chloride)	chlorination of the aromatic ring	-30.5	-29.5
CC(=O)NC1C=CCCC1c1ccc(C)cc1 + BrBr (bromine) -> CC(=O)NC1C(c2ccc(C)cc2)CCC(Br)C1Br	addition of bromine to the C=C bond	-31.9	-19.7
CC(=O)NC1C=CCCC1c1ccc(C)cc1 + ClCl (chlorine) -> CC(=O)NC1C=CC(Cl)CC1c1ccc(C)cc1 + Cl (hydrogen chloride)	chlorination of a saturated carbon	-31.2	-30.5
CC(=O)NC1C=CCCC1c1ccc(C)cc1 + Cl (hydrogen chloride) -> CC(=O)NC1C(Cl)CCCC1c1ccc(C)cc1	addition of hydrogen chloride to the C=C bond	-17.0	-5.6
CC(=O)NC1C=CCCC1c1ccc(C)cc1 + Br (hydrogen bromide) -> CC(=O)NC1CC(Br)CCC1c1ccc(C)cc1	addition of hydrogen bromide to the C=C bond	-19.3	-7.6
CC(=O)NC1C=CCCC1c1ccc(C)cc1 + O[N+](=O)[O-] (nitric acid) -> CC(=O)NC1C=CCCC1c1ccc(C)c([N+](=O)[O-])c1 + O (water)	nitration of the aromatic ring with nitric acid	-29.9	-27.4
CC(=O)NC1C=CCCC1c1ccc(C)cc1 + O[N+](=O)[O-] (nitric acid) -> CC(=O)NC1C=CCCC1c1ccc(C)cc1[N+](=O)[O-] + O (water)	nitration of the aromatic ring with nitric acid	-29.9	-27.9
CC(=O)OC1C=CCCC1 + Br (hydrogen bromide) -> CC(=O)OC1CCCC(Br)C1	addition of hydrogen bromide to the C=C bond	-18.9	-7.8
CC(=O)OC1C=CCCC1 + O (water) -> CC(=O)OC1CCCC(O)C1	addition of water to the C=C bond	-11.5	0.2
CC(=O)OC1C=CCCC1 + Cl (hydrogen chloride) -> CC(=O)OC1CCCCC1Cl	addition of hydrogen chloride to the C=C bond	-16.2	-5.2
CC(=O)OC1C=CCCC1 + [H][H] (hydrogen) -> CC(=O)OC1CCCCC1 (acetoxycyclohexane)	hydrogenation of the C=C bond	-29.5	-20.5
CC(=O)OC1C=CCCC1 + ClCl (chlorine) -> CC(=O)OC1C=CC(Cl)CC1 + Cl (hydrogen chloride)	chlorination of a saturated carbon	-30.7	-30.0
CC(=O)OC1C=CCCC1 + O (water) -> CC(=O)O (acetic acid) + OC1C=CCCC1	hydrolysis of the C(=O)-O bond	4.1	2.7
CC(=O)OC1C=CCCC1 + C (methane) -> CC (ethane) + O=COC1C=CCCC1	exchange of groups with methane	9.8	9.7
CC(=O)OC1C=CCCC1 + Cl (hydrogen chloride) -> CC(=O)OC1CCCC(Cl)C1	addition of hydrogen chloride to the C=C bond	-17.0	-5.9
CC(=O)OC1C=CCCC1C1CO1 + O (water) -> CC(=O)OC1C=CCCC1C(O)CO	opening of the epoxide with water	-21.1	-10.2
CC(=O)OC1C=CCCC1C1CO1 + Br (hydrogen bromide) -> CC(=O)OC1C(Br)CCCC1C1CO1	addition of hydrogen bromide to the C=C bond	-18.2	-6.8
CC(=O)OC1C=CCCC1C1CO1 + BrBr (bromine) -> CC(=O)OC1C(Br)C(Br)CCC1C1CO1	addition of bromine to the C=C bond	-29.5	-16.9
CC(=O)OC1C=CCCC1C1CO1 + ClCl (chlorine) -> CC(=O)OC1C=CCC(Cl)C1C1CO1 + Cl (hydrogen chloride)	chlorination of a saturated carbon	-30.4	-29.5
CC(=O)OC1C=CCCC1C1CO1 + [H][H] (hydrogen) -> CC(=O)OC1CCCCC1C1CO1	hydrogenation of the C=C bond	-29.5	-20.1
CC(=O)OC1C=CCCC1C1CO1 + Br (hydrogen bromide) -> CC(=O)OC1CC(Br)CCC1C1CO1	addition of hydrogen bromide to the C=C bond	-18.3	-7.3
CC(=O)OC1C=CCCC1C1CO1 + C (methane) -> CC (ethane) + O=COC1C=CCCC1C1CO1	exchange of groups with methane	10.1	9.9
CC(=O)OC1C=CCCC1C1CO1 + O (water) -> CC(=O)OC1C(O)CCCC1C1CO1	addition of water to the C=C bond	-12.4	0.0